Conformers, calculated (isolated molecules, atoms numbered as in the SMILES, hydrogens last, ±0.4 kJ/mol)

C=C[C@H]1NC[C@@H](C)C[C@]1(Cl)C(=O)OC:

conformer	shape	ΔE (kJ/mol)
1	C1-C2-C3-N4 11°; C8-C9-C11-O12 -103°; C9-C11-O13-C14 -177°; C2 on C3 equatorial; C7 on C6 axial; Cl10 on C9 axial; C11 on C9 equatorial	0.00
2	C1-C2-C3-N4 13°; C8-C9-C11-O12 -59°; C9-C11-O13-C14 179°; C2 on C3 equatorial; C7 on C6 axial; Cl10 on C9 axial; C11 on C9 equatorial	0.16
3	C1-C2-C3-N4 132°; C8-C9-C11-O12 -58°; C9-C11-O13-C14 177°; C2 on C3 equatorial; C7 on C6 axial; Cl10 on C9 axial; C11 on C9 equatorial	0.21
4	C1-C2-C3-N4 -133°; C8-C9-C11-O12 107°; C9-C11-O13-C14 -180°; C2 on C3 equatorial; C7 on C6 axial; Cl10 on C9 axial; C11 on C9 equatorial	6.44

F[C@H]1CC[C@H](C(F)(F)F)[C@@H]2CN[C@]3(F)CSCC[C@H]3[C@@]2(Cl)SC1:

conformer	shape	ΔE (kJ/mol)
1	C4-C5-C6-F7 -55°	0.00
2	C4-C5-C6-F7 63°	3.53
3	C4-C5-C6-F7 -56°	4.72
4	C4-C5-C6-F7 -176°	11.94
5	C4-C5-C6-F7 -177°	15.81